**Isomers, calculated (gas phase, 298.15 K, ±0.9 kJ/mol)**

C7H7FS

isomer,relative enthalpy (kJ/mol)
FC/C=C\c1cccs1,7.3
FC/C=C/c1cccs1,0.0

C14H19O2P

isomer,relative enthalpy (kJ/mol)
C=C[C@@H](O/C=C/P(C)C)c1ccc(OC)cc1,0.0
C=C[C@@H](O/C=C\P(C)C)c1ccc(OC)cc1,7.4

C11H14F3N3O2S

isomer,relative enthalpy (kJ/mol)
CN[C@@H]1C[N@@]1[C@](c1cccnc1)(C(F)(F)F)S(C)(=O)=O,4.5
CN[C@@H]1C[N@]1[C@](c1cccnc1)(C(F)(F)F)S(C)(=O)=O,22.5
CN[C@@H]1C[N@]1[C@@](c1cccnc1)(C(F)(F)F)S(C)(=O)=O,24.6
CN[C@@H]1C[N@@]1[C@@](c1cccnc1)(C(F)(F)F)S(C)(=O)=O,0.0

C8H13Cl

isomer,relative enthalpy (kJ/mol)
C=CC[C@@H]1CC[C@@H]1CCl,5.8
C=CC[C@@H]1CC[C@H]1CCl,0.0

C10H18S2

isomer,relative enthalpy (kJ/mol)
C1CS[C@@H]2CCCSCC[C@@H]2C1,0.0
C1CS[C@@H]2CCCSCC[C@H]2C1,15.6

C6H13NOS

isomer,relative enthalpy (kJ/mol)
CN[C@@H]1CC[C@H](S)CO1,13.3
CN[C@@H]1CC[C@@H](S)CO1,0.0